Conformers (computed, isolated molecules, atoms numbered as in the SMILES, hydrogens last, from a machine-learned potential, ±0.1 kcal/mol)

**CNC(=O)n1ncc([N+](=O)[O-])n1**

conformer: shape | energy above the lowest (kcal/mol)
1: C1-N2-C3-O4 3°; N2-C3-N5-N6 -179°; C7-C8-N9-O10 0° | 0.00
2: C1-N2-C3-O4 4°; N2-C3-N5-N6 2°; C7-C8-N9-O10 180° | 0.37
3: C1-N2-C3-O4 -179°; N2-C3-N5-N6 179°; C7-C8-N9-O10 -179° | 7.14
4: C1-N2-C3-O4 -178°; N2-C3-N5-N6 0°; C7-C8-N9-O10 179° | 8.00

**CN[C@H](B(O)O)c1cncc([C@](N)(O)OCN)c1**

1: C1-N2-C3-B4 -159°; N2-C3-B4-O5 31°; C3-B4-O5-H24 179°; C3-B4-O6-H25 6°; N2-C3-C7-C8 -151°; hydrogen bond N2-H···O5 2.30 Å | 0.00
2: C1-N2-C3-B4 172°; N2-C3-B4-O5 154°; C3-B4-O5-H24 -2°; C3-B4-O6-H25 -177°; N2-C3-C7-C8 -123° | 6.14
3: C1-N2-C3-B4 -161°; N2-C3-B4-O5 18°; C3-B4-O5-H24 179°; C3-B4-O6-H25 -178°; N2-C3-C7-C8 -151° | 7.82
4: C1-N2-C3-B4 67°; N2-C3-B4-O5 15°; C3-B4-O5-H24 176°; C3-B4-O6-H25 4°; N2-C3-C7-C8 -93° | 7.92
5: C1-N2-C3-B4 174°; N2-C3-B4-O5 148°; C3-B4-O5-H24 175°; C3-B4-O6-H25 -177°; N2-C3-C7-C8 46°; hydrogen bond O14-H···N17 2.02 Å | 8.32

**CN[C@](Br)(SC)c1nsnc1C(=O)OC/C=N/O**

1: C1-N2-C3-Br4 61°; N2-C3-S5-C6 -57°; N2-C3-C7-N8 121°; N10-C11-C12-O13 -136°; C11-C12-O14-C15 -179°; hydrogen bond N2-H···O13 1.95 Å | 0.00
2: C1-N2-C3-Br4 61°; N2-C3-S5-C6 -57°; N2-C3-C7-N8 121°; N10-C11-C12-O13 -133°; C11-C12-O14-C15 177°; hydrogen bond N2-H···O13 1.95 Å | 0.25
3: C1-N2-C3-Br4 56°; N2-C3-S5-C6 -63°; N2-C3-C7-N8 -23°; N10-C11-C12-O13 73°; C11-C12-O14-C15 -177° | 1.93
4: C1-N2-C3-Br4 55°; N2-C3-S5-C6 -62°; N2-C3-C7-N8 -23°; N10-C11-C12-O13 72°; C11-C12-O14-C15 -174° | 2.71
5: C1-N2-C3-Br4 64°; N2-C3-S5-C6 178°; N2-C3-C7-N8 -150°; N10-C11-C12-O13 -94°; C11-C12-O14-C15 178° | 3.10

**CN[C@](Br)(SC)c1nsnc1C(=O)OC/C=N\O**

1: C1-N2-C3-Br4 70°; N2-C3-S5-C6 170°; N2-C3-C7-N8 127°; N10-C11-C12-O13 -133°; C11-C12-O14-C15 178°; hydrogen bond N2-H···O13 1.88 Å | 0.00
2: C1-N2-C3-Br4 55°; N2-C3-S5-C6 -62°; N2-C3-C7-N8 -18°; N10-C11-C12-O13 -101°; C11-C12-O14-C15 -175° | 1.10
3: C1-N2-C3-Br4 61°; N2-C3-S5-C6 -57°; N2-C3-C7-N8 122°; N10-C11-C12-O13 -137°; C11-C12-O14-C15 179°; hydrogen bond N2-H···O13 1.94 Å | 1.33
4: C1-N2-C3-Br4 62°; N2-C3-S5-C6 176°; N2-C3-C7-N8 -154°; N10-C11-C12-O13 78°; C11-C12-O14-C15 -174° | 4.18
5: C1-N2-C3-Br4 64°; N2-C3-S5-C6 97°; N2-C3-C7-N8 -20°; N10-C11-C12-O13 60°; C11-C12-O14-C15 -176° | 5.53

**CN[C@](C#N)(OC(=O)c1nc([C@H](N)/C=N/O)nn1C=O)C(F)F**

1: C1-N2-C3-C4 59°; N2-C3-O6-C7 -44°; C3-O6-C7-O8 5°; O6-C7-C9-N10 -115°; N10-C11-C12-N13 169° | 0.00
2: C1-N2-C3-C4 56°; N2-C3-O6-C7 -60°; C3-O6-C7-O8 -5°; O6-C7-C9-N10 -7°; N10-C11-C12-N13 -163° | 0.14
3: C1-N2-C3-C4 57°; N2-C3-O6-C7 -37°; C3-O6-C7-O8 -4°; O6-C7-C9-N10 -7°; N10-C11-C12-N13 -50° | 0.95
4: C1-N2-C3-C4 46°; N2-C3-O6-C7 -67°; C3-O6-C7-O8 -15°; O6-C7-C9-N10 -13°; N10-C11-C12-N13 -161° | 1.93
5: C1-N2-C3-C4 174°; N2-C3-O6-C7 60°; C3-O6-C7-O8 1°; O6-C7-C9-N10 102°; N10-C11-C12-N13 -174° | 2.10

**CN[C@](C#N)(OC(=O)c1nc([C@@H](N)/C=N\O)nn1C=O)C(F)F**

1: C1-N2-C3-C4 59°; N2-C3-O6-C7 170°; C3-O6-C7-O8 9°; O6-C7-C9-N10 -116°; N10-C11-C12-N13 -63° | 0.00
2: C1-N2-C3-C4 59°; N2-C3-O6-C7 173°; C3-O6-C7-O8 7°; O6-C7-C9-N10 3°; N10-C11-C12-N13 -172° | 0.84
3: C1-N2-C3-C4 48°; N2-C3-O6-C7 71°; C3-O6-C7-O8 11°; O6-C7-C9-N10 -109°; N10-C11-C12-N13 -174° | 1.26
4: C1-N2-C3-C4 59°; N2-C3-O6-C7 -39°; C3-O6-C7-O8 -1°; O6-C7-C9-N10 -103°; N10-C11-C12-N13 51°; hydrogen bond N2-H···O8 2.27 Å | 1.43
5: C1-N2-C3-C4 54°; N2-C3-O6-C7 81°; C3-O6-C7-O8 -2°; O6-C7-C9-N10 8°; N10-C11-C12-N13 -152° | 1.68